Computed proton affinities (gas phase, 298.15 K, ±0.02 eV):

**CCc1nscc1CCl**

| ion formed | atom | proton affinity (eV) |
| --- | --- | --- |
| CCc1[nH+]scc1CCl | N | 9.299 |

**CS(=O)(=O)CCCC#N**

| ion formed | atom | proton affinity (eV) |
| --- | --- | --- |
| CS(=O)(=[OH+])CCCC#N | O | 8.610 |
| CS(=O)(=O)CCCC#[NH+] | N | 8.537 |

**COCc1cccc(OOC)c1**

| ion formed | atom | proton affinity (eV) |
| --- | --- | --- |
| COOc1cccc(C[OH+]C)c1 | O | 8.635 |
| COCc1cccc([OH+]OC)c1 | O | 8.070 |

**O=C(CCl)CC(F)(F)F**

| ion formed | atom | proton affinity (eV) |
| --- | --- | --- |
| [OH+]=C(CCl)CC(F)(F)F | O | 7.953 |

**O=C(OCCl)OC[N+](=O)[O-]**

| ion formed | atom | proton affinity (eV) |
| --- | --- | --- |
| O=[N+]([O-])COC(=[OH+])OCCl | O | 7.879 |
| O=C(OC[N+](=O)[O-])[OH+]CCl | O | 6.932 |

**[C-]#[N+]CO**

| ion formed | atom | proton affinity (eV) |
| --- | --- | --- |
| [C-]#[N+]C[OH2+] | O | 7.107 |

**CSC=CCCl**

| ion formed | atom | proton affinity (eV) |
| --- | --- | --- |
| C[SH+]C=CCCl | S | 8.548 |

**CC1CSC(B(O)O)S1**

| ion formed | atom | proton affinity (eV) |
| --- | --- | --- |
| CC1CSC(B(O)O)[SH+]1 | S | 8.852 |
| CC1C[SH+]C(B(O)O)S1 | S | 8.811 |

**C#Cn1nncc1Cl**

| ion formed | atom | proton affinity (eV) |
| --- | --- | --- |
| C#Cn1n[nH+]cc1Cl | N | 8.987 |
| C#Cn1[nH+]ncc1Cl | N | 8.577 |

**C=CC(O)C(F)F**

| ion formed | atom | proton affinity (eV) |
| --- | --- | --- |
| C=CC([OH2+])C(F)F | O | 7.853 |